Conformers (calculated, isolated molecules, atoms numbered as in the SMILES, hydrogens last, machine-learned potential, ±0.4 kJ/mol)

C(=N/c1ccccc1)/c1ncc(CC[C@@H]2CCCN2)o1

conformer: shape, ΔE (kJ/mol)
1: C1-N2-C3-C4 111°; N2-C1-C9-N10 -178°; C11-C12-C13-C14 102°; C12-C13-C14-C15 65°; C13-C14-C15-C16 177°, 0.0
2: C1-N2-C3-C4 80°; N2-C1-C9-N10 -163°; C11-C12-C13-C14 139°; C12-C13-C14-C15 -58°; C13-C14-C15-C16 -61°, 4.5
3: C1-N2-C3-C4 -116°; N2-C1-C9-N10 -167°; C11-C12-C13-C14 126°; C12-C13-C14-C15 -57°; C13-C14-C15-C16 -58°, 7.4
4: C1-N2-C3-C4 86°; N2-C1-C9-N10 -172°; C11-C12-C13-C14 123°; C12-C13-C14-C15 166°; C13-C14-C15-C16 -64°, 10.1
5: C1-N2-C3-C4 92°; N2-C1-C9-N10 -173°; C11-C12-C13-C14 89°; C12-C13-C14-C15 57°; C13-C14-C15-C16 -83°, 12.5

C(=N\c1ccccc1)/c1ncc(CC[C@@H]2CCCN2)o1

1: C1-N2-C3-C4 141°; N2-C1-C9-N10 178°; C11-C12-C13-C14 -115°; C12-C13-C14-C15 61°; C13-C14-C15-C16 -179°, 0.0
2: C1-N2-C3-C4 -41°; N2-C1-C9-N10 180°; C11-C12-C13-C14 120°; C12-C13-C14-C15 -61°; C13-C14-C15-C16 -64°, 0.7
3: C1-N2-C3-C4 42°; N2-C1-C9-N10 -179°; C11-C12-C13-C14 119°; C12-C13-C14-C15 -178°; C13-C14-C15-C16 -176°, 2.1
4: C1-N2-C3-C4 -141°; N2-C1-C9-N10 -179°; C11-C12-C13-C14 -1°; C12-C13-C14-C15 -177°; C13-C14-C15-C16 -65°, 3.6
5: C1-N2-C3-C4 141°; N2-C1-C9-N10 179°; C11-C12-C13-C14 114°; C12-C13-C14-C15 180°; C13-C14-C15-C16 -64°, 4.6

C(=N/c1ccccc1)/c1nnc[nH]1

1: C1-N2-C3-C4 91°; N2-C1-C9-N10 180°, 0.0
2: C1-N2-C3-C4 92°; N2-C1-C9-N10 0°, 29.7

C(=N\c1ccccc1)/c1nnc[nH]1

1: C1-N2-C3-C4 40°; N2-C1-C9-N10 -180°, 0.0
2: C1-N2-C3-C4 43°; N2-C1-C9-N10 4°, 33.8

C(=N/c1ccccn1)/[C@@]12CCCCCC[C@@H]1NCC2

1: C1-N2-C3-C4 -130°; N2-C1-C9-C10 43°, 0.0
2: C1-N2-C3-C4 124°; N2-C1-C9-C10 77°, 1.3
3: C1-N2-C3-C4 -118°; N2-C1-C9-C10 37°, 2.1
4: C1-N2-C3-C4 -124°; N2-C1-C9-C10 39°, 4.1

C(=N\c1ccccn1)/[C@@]12CCCCCC[C@H]1NCC2

1: C1-N2-C3-C4 153°; N2-C1-C9-C10 14°, 0.0
2: C1-N2-C3-C4 -150°; N2-C1-C9-C10 108°, 4.9
3: C1-N2-C3-C4 143°; N2-C1-C9-C10 -16°, 5.0
4: C1-N2-C3-C4 -149°; N2-C1-C9-C10 16°, 6.2
5: C1-N2-C3-C4 150°; N2-C1-C9-C10 155°, 7.7